# Computed tautomers (isolated molecules, 298.15 K, from a machine-learned potential, ±3 kJ/mol)

tautomer A	tautomer B	ΔH (A to B) (kJ/mol)	ΔG (A to B) (kJ/mol)	B at equilibrium (%)
OCCC(O)=CCc1ccccc1	O=C(CCO)CCc1ccccc1	-46	-45	>99
OCC=C(O)CCc1ccccc1	O=C(CCO)CCc1ccccc1	-38	-39	>99
OCC=C(O)COc1ccccc1	O=C(CCO)COc1ccccc1	-42	-42	>99
OCCC(O)=COc1ccccc1	O=C(CCO)COc1ccccc1	-36	-35	>99
O=[N+]([O-])c1ccc(CC(O)=CCO)cc1	O=C(CCO)Cc1ccc([N+](=O)[O-])cc1	-38	-39	>99
O=[N+]([O-])c1ccc(C=C(O)CCO)cc1	O=C(CCO)Cc1ccc([N+](=O)[O-])cc1	-23	-25	>99
OCC=C(O)Cc1ccco1	O=C(CCO)Cc1ccco1	-44	-45	>99
OCCC(O)=Cc1ccco1	O=C(CCO)Cc1ccco1	-19	-22	>99
OC(=CCc1ccccc1)CC(F)(F)F	O=C(CCc1ccccc1)CC(F)(F)F	-36	-36	>99
OC(=CC(F)(F)F)CCc1ccccc1	O=C(CCc1ccccc1)CC(F)(F)F	-34	-34	>99
O=[N+]([O-])C=C(O)CCc1ccccc1	O=C(CCc1ccccc1)C[N+](=O)[O-]	5	1	42
[O-][N+](O)=CC(O)=CCc1ccccc1	O=C(CCc1ccccc1)C[N+](=O)[O-]	-54	-55	>99
O=[N+]([O-])CC(O)=CCc1ccccc1	O=C(CCc1ccccc1)C[N+](=O)[O-]	-30	-31	>99
[O-][N+](O)=C=C(O)CCc1ccccc1	O=C(CCc1ccccc1)C[N+](=O)[O-]	-196	-193	>99
OC(=CCc1ccccc1)Cc1ccccc1	O=C(CCc1ccccc1)Cc1ccccc1	-51	-49	>99
OC(=Cc1ccccc1)CCc1ccccc1	O=C(CCc1ccccc1)Cc1ccccc1	-36	-36	>99
OC(=CC1CC1)CCl	O=C(CCl)CC1CC1	-30	-30	>99
OC(=CCl)CC1CC1	O=C(CCl)CC1CC1	-25	-26	>99